## Bond dissociation enthalpies (calculated, isolated molecules, 298.15 K, ±0.4 kcal/mol)

### C#CC(C)=N

bond: radicals formed | bond dissociation enthalpy (kcal/mol)
- C-H: [C]#CC(C)=N + hydrogen atom, [H] | 132.4
- C-C: [C]#C + C[C]=N | 122.3
- N-H: C#CC(C)=[N] + hydrogen atom, [H] | 93.2
- C-H: C#CC([CH2])=N + hydrogen atom, [H] | 93.0
- C-C: C#C[C]=N + methyl radical, [CH3] | 87.4

### C#CCC(=O)NCOC

- C-H: [C]#CCC(=O)NCOC + hydrogen atom, [H] | 133.7
- C-C: [C]#C + [CH2]C(=O)NCOC | 122.0
- N-H: C#CCC(=O)[N]COC + hydrogen atom, [H] | 110.9
- C-N: C#CC[C]=O + COC[NH] | 100.1
- C-N: C#CCC([NH])=O + [CH2]OC | 98.9
- C-H: C#CCC(=O)NCO[CH2] + hydrogen atom, [H] | 96.8
- C-H: C#CCC(=O)N[CH]OC + hydrogen atom, [H] | 94.6
- C-H: C#C[CH]C(=O)NCOC + hydrogen atom, [H] | 86.6
- C-O: C#CCC(=O)NC[O] + methyl radical, [CH3] | 84.6
- C-O: C#CCC(=O)N[CH2] + methoxy radical, C[O] | 82.4
- C-C: C#C[CH2] + COCN[C]=O | 77.0